Computed bond strengths (isolated molecules, 298.15 K, ±0.02 eV):

CC(=O)c1cnc[nH]1

bond: radicals formed | bond dissociation enthalpy (eV)
C-C: methyl radical ([CH3]) + O=[C]c1cnc[nH]1 | 3.808
C-C: acetyl radical (C[C]=O) + [c]1cnc[nH]1 | 4.770
C-H: [CH2]C(=O)c1cnc[nH]1 + hydrogen atom ([H]) | 4.178
C-H: CC(=O)c1[c]nc[nH]1 + hydrogen atom ([H]) | 5.071
C-H: CC(=O)c1cn[c][nH]1 + hydrogen atom ([H]) | 5.088
N-H: CC(=O)C1=CN=C[N]1 + hydrogen atom ([H]) | 4.318

O=C(CCO)N=CBr

C-C: O=[C]N=CBr + [CH2]CO | 3.336
C-C: [CH2]C(=O)N=CBr + [CH2]O | 3.663
C-O: [CH2]CC(=O)N=CBr + hydroxyl radical ([OH]) | 4.168
C-N: O=[C]CCO + [N]=CBr | 3.419
C-Br: [CH]=NC(=O)CCO + bromine atom ([Br]) | 3.118
C-H: O=C([CH]CO)N=CBr + hydrogen atom ([H]) | 4.134
C-H: O=C(C[CH]O)N=CBr + hydrogen atom ([H]) | 4.239
O-H: [O]CCC(=O)N=CBr + hydrogen atom ([H]) | 4.664
C-H: O=C(CCO)N=[C]Br + hydrogen atom ([H]) | 4.283

O=S(=O)(NCCO)c1cccc(O)c1

N-S: O=[S](=O)c1cccc(O)c1 + [NH]CCO | 3.242
C-N: [NH]S(=O)(=O)c1cccc(O)c1 + [CH2]CO | 4.095
C-C: [CH2]NS(=O)(=O)c1cccc(O)c1 + [CH2]O | 3.665
C-O: [CH2]CNS(=O)(=O)c1cccc(O)c1 + hydroxyl radical ([OH]) | 4.192
C-S: O=[S](=O)NCCO + Oc1c[c]ccc1 | 3.718
C-O: O=S(=O)(NCCO)c1c[c]ccc1 + hydroxyl radical ([OH]) | 4.883
N-H: O=S(=O)([N]CCO)c1cccc(O)c1 + hydrogen atom ([H]) | 4.412
C-H: O=S(=O)(N[CH]CO)c1cccc(O)c1 + hydrogen atom ([H]) | 4.133
C-H: O=S(=O)(NC[CH]O)c1cccc(O)c1 + hydrogen atom ([H]) | 4.066
O-H: [O]CCNS(=O)(=O)c1cccc(O)c1 + hydrogen atom ([H]) | 4.632
C-H: O=S(=O)(NCCO)c1[c]ccc(O)c1 + hydrogen atom ([H]) | 5.018
C-H: O=S(=O)(NCCO)c1c[c]cc(O)c1 + hydrogen atom ([H]) | 4.910
C-H: O=S(=O)(NCCO)c1cc[c]c(O)c1 + hydrogen atom ([H]) | 4.970
O-H: [O]c1cccc(S(=O)(=O)NCCO)c1 + hydrogen atom ([H]) | 3.905
C-H: O=S(=O)(NCCO)c1[c]c(O)ccc1 + hydrogen atom ([H]) | 4.993

CC(=O)C1COC(N(C)C)C1

C-C: methyl radical ([CH3]) + CN(C)C1CC([C]=O)CO1 | 3.686
C-C: acetyl radical (C[C]=O) + CN(C)C1C[CH]CO1 | 3.503
C-N: CC(=O)C1C[CH]OC1 + C[N]C | 3.456
C-N: C[N]C1CC(C(C)=O)CO1 + methyl radical ([CH3]) | 3.469
C-H: [CH2]C(=O)C1COC(N(C)C)C1 + hydrogen atom ([H]) | 4.151
C-H: CC(=O)[C]1COC(N(C)C)C1 + hydrogen atom ([H]) | 3.808
C-H: CC(=O)C1[CH]OC(N(C)C)C1 + hydrogen atom ([H]) | 3.986
C-H: CC(=O)C1CO[C](N(C)C)C1 + hydrogen atom ([H]) | 3.996
C-H: [CH2]N(C)C1CC(C(C)=O)CO1 + hydrogen atom ([H]) | 4.022
C-H: CC(=O)C1[CH]C(N(C)C)OC1 + hydrogen atom ([H]) | 4.278